# Reaction thermochemistry (calculated, isolated molecules, 298.15 K, ±0.8 kcal/mol)

reaction: reaction enthalpy (kcal/mol) | ΔG (kcal/mol)
- FC=CC=Cc1ccc(Cl)cc1 + Cl (hydrogen chloride) = FC(Cl)CC=Cc1ccc(Cl)cc1: -11.8 | -1.0
- CC(=O)Oc1cccnc1S(C)(=O)=O + C (methane) = CC (ethane) + CS(=O)(=O)c1ncccc1OC=O: 11.9 | 11.3
- NC(=O)CC=Cc1cccc(C=O)c1 + O[N+](=O)[O-] (nitric acid) = NC(=O)CC=Cc1cc(C=O)cc([N+](=O)[O-])c1 + O (water): -28.7 | -27.5
- O=C(CO)Nc1cccc(-c2ccccc2)c1 + ClCl (chlorine) = O=C(Nc1cccc(-c2ccccc2)c1)C(O)Cl + Cl (hydrogen chloride): -32.0 | -30.5
- O=C(Nc1ccccc1)NC1CCCc2ccccc2CC1 + ClCl (chlorine) = O=C(Nc1ccccc1)NC1(Cl)CCCc2ccccc2CC1 + Cl (hydrogen chloride): -35.6 | -34.1
- C=CCC(=O)C(=O)c1ccc(Cl)cc1 + CN (methylamine) = C=CCC(=O)C(=NC)c1ccc(Cl)cc1 + O (water): -3.2 | -1.9
- N#Cc1ccc(N2C=CNC=C2)cc1 + C (methane) = C#N (hydrogen cyanide) + Cc1ccc(N2C=CNC=C2)cc1: 11.9 | 10.6
- CCc1cccc2cc(S)[nH]c12 + ClCl (chlorine) = CCc1cccc2c(Cl)c(S)[nH]c12 + Cl (hydrogen chloride): -27.4 | -27.2
- CC(=O)Cc1cccc(NC(C)=O)c1 + [H][H] (hydrogen) = CC(=O)Nc1cccc(CC(C)O)c1: -15.1 | -5.8
- CC(CS(N)(=O)=O)c1coc2c1CCC2 + O[N+](=O)[O-] (nitric acid) = CC(CS(N)(=O)=O)c1c([N+](=O)[O-])oc2c1CCC2 + O (water): -28.7 | -26.3
- FC(F)(F)c1nc(Cc2ccccc2)c[nH]1 + C (methane) = Cc1nc(Cc2ccccc2)c[nH]1 + FC(F)F (fluoroform): -0.1 | -2.8
- C#CCC#CCS(C)(=O)=O + [H][H] (hydrogen) = C#CCC=CCS(C)(=O)=O: -43.7 | -34.4